## Deprotonation enthalpies (calculated, gas phase, 298.15 K, from a machine-learned potential, ±0.02 eV)

### CC(CN)COC(F)(F)F

ion formed,atom,deprotonation enthalpy (eV)
CC(C[NH-])COC(F)(F)F,N,16.745

### CSc1cncc(C(N)=O)c1

ion formed,atom,deprotonation enthalpy (eV)
CSc1cncc(C([NH-])=O)c1,N,15.089

### CS(=O)(=O)c1cnc(B(O)O)s1

ion formed,atom,deprotonation enthalpy (eV)
CS(=O)(=O)c1cnc(B([O-])O)s1,O,14.799
[CH2-]S(=O)(=O)c1cnc(B(O)O)s1,C,15.366

### C#CC=COCF

ion formed,atom,deprotonation enthalpy (eV)
[C-]#CC=COCF,C,15.998

### NCOCC(=O)O

ion formed,atom,deprotonation enthalpy (eV)
NCOCC(=O)[O-],O,14.587
NCO[CH-]C(=O)O,C,15.758

### O=CC(CCO)CC1CC1

ion formed,atom,deprotonation enthalpy (eV)
O=C[C-](CCO)CC1CC1,C,15.172

### COP(=O)(OC)OCC(=O)OCCl

ion formed,atom,deprotonation enthalpy (eV)
COP(=O)(OC)O[CH-]C(=O)OCCl,C,15.184